A distorted molecule, calculated positions (Å) and forces (eV/Å, ±0.009). Atoms in the order of the SMILES, hydrogens last

# CC(=O)NC[C@@H](N)C=O

Energy above the relaxed shape: 0.321 eV

19
positions, forces
C -0.963 1.905 1.799 -1.410 0.227 -0.836
C -0.104 0.712 1.512 2.106 0.173 0.399
O 1.096 0.671 1.872 -2.057 0.018 -0.545
N -0.674 -0.300 0.803 0.848 0.728 1.054
C 0.149 -1.333 0.297 -0.373 -1.318 -1.346
C 0.565 -1.060 -1.192 1.075 -1.043 2.035
N -0.563 -0.882 -2.012 -0.569 1.451 -0.347
C 1.474 0.143 -1.184 0.091 -3.428 1.616
O 1.317 1.026 -1.919 -0.568 3.789 -2.770
H -0.811 2.248 2.807 0.159 0.072 0.319
H -2.055 1.677 1.658 0.987 0.168 0.168
H -0.726 2.740 1.105 0.061 -0.609 0.411
H -1.534 -0.133 0.357 -0.933 0.150 -0.492
H -0.424 -2.268 0.300 0.101 0.152 -0.022
H 0.997 -1.482 0.938 0.410 0.184 0.225
H 1.204 -1.917 -1.481 -0.076 0.223 0.036
H -0.781 -1.673 -2.559 -0.197 -0.810 -0.536
H -0.370 -0.095 -2.627 -0.245 -0.118 -0.030
H 2.299 0.095 -0.494 0.586 -0.007 0.662